Reaction enthalpies from bond strengths (computed, gas phase, 298.15 K, bond dissociation enthalpies in kJ/mol, ±2 kJ/mol)

CC=COc1ccccc1 + chlorine, ClCl -> chloromethane, CCl + ClC=COc1ccccc1; broken C-C in CC=COc1ccccc1 437.1, Cl-Cl in chlorine, ClCl 242.0; formed C-Cl in chloromethane, CCl 349.7, C-Cl in ClC=COc1ccccc1 401.7; ΔH 679.1 - 751.4 = -72.3 kJ/mol